Acidities, calculated (gas phase, 298.15 K, ±2 kJ/mol):

Sc1nc(Cc2ccccc2)cs1

ion formed: atom; deprotonation enthalpy (kJ/mol)
- [S-]c1nc(Cc2ccccc2)cs1: S; 1376

Sc1nc(Cl)cs1

- [S-]c1nc(Cl)cs1: S; 1354